# Calculated tautomeric equilibria (isolated molecules, 298.15 K, ±0.9 to 3 kJ/mol)

tautomer A	tautomer B	ΔH (A to B) (kJ/mol)	ΔG (A to B) (kJ/mol)
N=c1cc[nH]cc1Cc1ccccc1	Nc1ccncc1Cc1ccccc1	-62.7	-61.5
COC(=O)C(N=C(O)c1ccccc1)SC	COC(=O)C(NC(=O)c1ccccc1)SC	-50.6	-55.3
COC(O)=C(N=C(O)c1ccccc1)SC	COC(=O)C(NC(=O)c1ccccc1)SC	-113.4	-114.7
COC(O)=C(NC(=O)c1ccccc1)SC	COC(=O)C(NC(=O)c1ccccc1)SC	-80.5	-82.7
OC1=C(C2CC2)CC(C2CC2)CC1	O=C1CCC(C2CC2)CC1C1CC1	-30.5	-31.4
OC1=CCC(C2CC2)CC1C1CC1	O=C1CCC(C2CC2)CC1C1CC1	-40.1	-41.6
O=C1CC=CS1	2-hydroxythiophene, Oc1cccs1	18.8	19.1
CCC=CCC(O)=COC	CCCC=CC(=O)COC	-35.4	-34.5
CCCC=CC(O)=COC	CCCC=CC(=O)COC	-20.7	-20.3
CCC=CCC(=O)COC	CCCC=CC(=O)COC	-5.7	-3.3
CCC=CC=C(O)COC	CCCC=CC(=O)COC	-19.9	-21.9
CCNC=C[N+](=O)[O-]	CCN=CC[N+](=O)[O-]	23.5	20.9
CCN=CC=[N+]([O-])O	CCN=CC[N+](=O)[O-]	-15.1	-20.0
CCNC=C=[N+]([O-])O	CCN=CC[N+](=O)[O-]	-162.6	-160.3
PCC=S	PC=CS	2.2	-0.7
OC(=Cc1ccc(Cl)cc1)C=C1C=CNC=C1	OC(=Cc1ccncc1)Cc1ccc(Cl)cc1	-63.1	-62.5
OC(=Cc1ccc(Cl)cc1)Cc1ccncc1	OC(=Cc1ccncc1)Cc1ccc(Cl)cc1	-1.1	-0.4
O=C(C=C1C=CNC=C1)Cc1ccc(Cl)cc1	OC(=Cc1ccncc1)Cc1ccc(Cl)cc1	-16.3	-15.9
O=C(Cc1ccncc1)Cc1ccc(Cl)cc1	OC(=Cc1ccncc1)Cc1ccc(Cl)cc1	33.0	32.3